**Computed reaction thermochemistry (gas phase, 298.15 K, ±0.6 kcal/mol)**

| reaction | type | ΔH (kcal/mol) |
| --- | --- | --- |
| CS(=O)Cc1cc([N+](=O)[O-])cs1 + O ⇌ CS(=O)Cc1cccs1 + O[N+](=O)[O-] | reverse of the nitration of the aromatic ring with nitric acid | 28.9 |
| CS(C)=O + Cc1cccs1 ⇌ CS(=O)Cc1cccs1 + C | reverse of the exchange of groups with methane | -3.6 |
| CS(=O)Cc1sccc1Cl + Cl ⇌ CS(=O)Cc1cccs1 + ClCl | reverse of the chlorination of the aromatic ring | 29.0 |
| CS(=O)Cc1cc(Cl)cs1 + Cl ⇌ CS(=O)Cc1cccs1 + ClCl | reverse of the chlorination of the aromatic ring | 27.4 |
| CN + NC(OC(F)(F)F)C(=O)O ⇌ CNC(=O)C(N)OC(F)(F)F + O | reverse of the hydrolysis of the C(=O)-N bond | -10.4 |
| CC(N)OC(F)(F)F + CNC=O ⇌ CNC(=O)C(N)OC(F)(F)F + C | reverse of the exchange of groups with methane | -3.6 |
| CNC(C)=O + NCOC(F)(F)F ⇌ CNC(=O)C(N)OC(F)(F)F + C | reverse of the exchange of groups with methane | -2.9 |
| NC(OC(F)(F)F)C(=O)NCCl + Cl ⇌ CNC(=O)C(N)OC(F)(F)F + ClCl | reverse of the chlorination of a saturated carbon | 28.1 |
| CSN1CC(C)C(Cl)C1=O + Cl ⇌ CSN1CC(C)CC1=O + ClCl | reverse of the chlorination of a saturated carbon | 27.4 |
| CSN1CC(C)(Cl)CC1=O + Cl ⇌ CSN1CC(C)CC1=O + ClCl | reverse of the chlorination of a saturated carbon | 31.4 |
| CN=CCO + Cl ⇌ CN=CCCl + O | reverse of the exchange of chlorine for hydroxyl | -2.7 |
| CC=NC + CCl ⇌ CN=CCCl + C | reverse of the exchange of groups with methane | -2.2 |
| CN=CC(Cl)Cl + Cl ⇌ CN=CCCl + ClCl | reverse of the chlorination of a saturated carbon | 26.4 |
| CNCCCl ⇌ CN=CCCl + [H][H] | reverse of the hydrogenation of the C=N bond | 22.0 |